Calculated reaction enthalpies from bond strengths (isolated molecules, 298.15 K, bond dissociation enthalpies in kJ/mol, ±2 kJ/mol)

CCC(C)CC(=O)OC + OO -> O + COC(=O)CC(C)CCO: ΔH -267.6 kJ/mol
  broken: H-C in CCC(C)CC(=O)OC 422.4, O-O in OO 209.5
  formed: H-O in O 496.4, C-O in COC(=O)CC(C)CCO 403.1